Calculated positions (Å) and forces (kcal/mol/Å, ±0.2), distorted molecules. Atoms in the order of the SMILES, hydrogens last

# CC(C)C1=CCC[C@H]1[C@H]1CO1

Energy above the relaxed shape: 7.8 kcal/mol

C1: at (1.220, 2.008, -0.719); force (5.9, -39.9, -6.5)
C2: at (0.803, 1.178, 0.539); force (15.9, 22.0, -26.3)
C3: at (1.882, 1.309, 1.607); force (24.4, 7.1, -48.2)
C4: at (0.484, -0.206, 0.115); force (-21.5, -0.9, -8.1)
C5: at (1.057, -1.326, 0.520); force (31.0, -23.2, 21.7)
C6: at (0.435, -2.584, -0.014); force (-5.0, 1.3, -10.2)
C7: at (-0.465, -2.038, -1.137); force (17.2, 31.2, -7.9)
C8: at (-0.722, -0.538, -0.788); force (14.5, -7.7, 29.0)
C9: at (-1.985, -0.326, -0.003); force (-1.2, -49.3, 22.2)
C10: at (-2.772, 0.866, -0.076); force (-12.4, 13.3, -12.7)
O11: at (-3.204, -0.353, -0.779); force (9.8, 24.1, 15.0)
H12: at (0.446, 1.989, -1.482); force (-2.0, 1.0, -0.2)
H13: at (1.399, 3.005, -0.441); force (4.8, 33.0, 7.9)
H14: at (2.151, 1.620, -1.202); force (-15.5, 2.4, 12.8)
H15: at (-0.107, 1.647, 0.902); force (-6.5, 1.0, 3.9)
H16: at (2.830, 0.854, 1.217); force (-16.0, 10.0, 8.9)
H17: at (1.600, 0.787, 2.463); force (-8.1, -15.6, 37.7)
H18: at (2.072, 2.371, 1.806); force (-1.4, -8.3, 3.3)
H19: at (1.911, -1.378, 1.215); force (-12.4, 3.2, -8.1)
H20: at (1.154, -3.302, -0.427); force (-0.8, 3.2, 6.3)
H21: at (-0.144, -3.103, 0.765); force (3.8, 2.9, -4.1)
H22: at (-1.384, -2.545, -1.243); force (-22.4, -16.5, -5.0)
H23: at (0.071, -2.047, -2.104); force (-5.4, -4.2, 11.4)
H24: at (-0.804, 0.111, -1.632); force (3.4, 6.2, -19.8)
H25: at (-2.063, -0.966, 0.922); force (2.5, 17.6, -19.8)
H26: at (-2.421, 1.673, -0.722); force (-3.6, -5.9, -0.3)
H27: at (-3.398, 1.210, 0.746); force (1.0, -8.0, -2.9)

# COCC[S@](C)=O

Energy above the relaxed shape: 97.7 kcal/mol

C1: at (-0.633, 1.292, -2.497); force (92.9, 110.8, -329.0)
O2: at (-0.764, 0.656, -1.484); force (-32.1, -97.5, 208.1)
C3: at (0.111, 1.136, -0.506); force (38.2, -154.8, 45.9)
C4: at (-0.148, 0.271, 0.842); force (37.5, 24.1, -78.0)
S5: at (0.387, -1.343, 0.473); force (-314.1, -30.5, 65.2)
C6: at (0.153, -1.910, 2.160); force (99.0, -66.9, 4.1)
O7: at (1.662, -1.499, 0.184); force (317.9, -15.8, -70.7)
H8: at (-1.237, 0.951, -3.440); force (11.7, 4.2, 47.0)
H9: at (0.564, 1.072, -2.994); force (-58.3, 16.5, 21.8)
H10: at (-0.659, 2.427, -2.618); force (-7.3, -22.1, 29.1)
H11: at (1.209, 1.039, -0.740); force (-25.6, -0.3, -9.9)
H12: at (-0.092, 2.026, -0.201); force (-30.7, 137.4, 24.1)
H13: at (-1.174, 0.103, 0.960); force (-36.3, 7.8, 13.5)
H14: at (0.397, 0.686, 1.638); force (9.3, 17.3, 29.0)
H15: at (0.890, -1.378, 2.837); force (-33.3, -8.3, -9.5)
H16: at (0.453, -3.078, 2.254); force (1.6, 58.1, -17.7)
H17: at (-0.823, -2.085, 2.377); force (-70.5, 20.1, 27.1)

# C=C[C@H](O/C=C\S)c1ccc(N)cc1

Energy above the relaxed shape: 13.7 kcal/mol

C1: at (-0.743, 2.224, 2.032); force (49.7, -32.8, -41.5)
C2: at (-1.571, 1.723, 1.111); force (-24.7, 27.7, 21.5)
C3: at (-1.194, 0.922, -0.085); force (-28.9, -21.8, 12.5)
O4: at (-2.171, -0.192, -0.051); force (16.6, 8.4, -10.7)
C5: at (-2.158, -0.950, -1.189); force (-0.8, -1.1, 13.3)
C6: at (-3.066, -1.888, -1.407); force (-39.0, -1.9, 36.9)
S7: at (-4.462, -2.232, -0.278); force (25.5, 7.8, -18.1)
C8: at (0.211, 0.439, -0.082); force (2.3, -16.2, 2.9)
C9: at (1.153, 1.058, -0.855); force (-38.9, 38.2, -31.6)
C10: at (2.435, 0.666, -0.922); force (61.7, -36.6, 12.9)
C11: at (2.857, -0.432, -0.143); force (6.6, -1.9, 6.0)
N12: at (4.221, -0.813, -0.089); force (-0.3, -46.8, 8.2)
C13: at (1.899, -1.081, 0.698); force (82.6, -6.2, -24.2)
C14: at (0.641, -0.658, 0.675); force (-92.8, 6.0, 35.0)
H15: at (0.352, 2.015, 1.940); force (-24.0, 4.7, 4.1)
H16: at (-1.025, 2.847, 2.815); force (-17.1, 19.2, 26.8)
H17: at (-2.642, 1.997, 1.234); force (16.7, -10.7, -9.9)
H18: at (-1.435, 1.471, -0.993); force (5.7, 5.1, -2.3)
H19: at (-1.337, -0.843, -1.863); force (10.5, 6.7, -6.5)
H20: at (-3.066, -2.516, -2.252); force (4.4, -10.2, -18.9)
H21: at (-4.086, -1.303, 0.608); force (-1.5, -0.4, 1.2)
H22: at (0.841, 1.874, -1.514); force (0.3, -2.5, 6.9)
H23: at (3.169, 1.155, -1.554); force (-4.2, 1.2, 0.6)
H24: at (4.788, -0.622, -0.907); force (-9.8, 4.8, 2.6)
H25: at (4.392, -1.833, 0.178); force (-13.6, 48.5, -10.0)
H26: at (2.260, -1.913, 1.294); force (-7.1, 1.7, 0.9)
H27: at (-0.128, -1.140, 1.340); force (20.1, 9.1, -18.7)